Calculated geometry and vibrations of CO/C(CBr)=N/C[Si](C)(C)C, C7H16BrNOSi (isolated molecules, Å, at the energy minimum)

Harmonic vibrations (cm^-1): 28, 37, 56, 65, 98, 139, 151, 163, 165, 183, 189, 203, 215, 217, 233, 273, 341, 385, 459, 537, 604, 642, 675, 677, 700, 708, 714, 738, 776, 811, 836, 864, 878, 883, 901, 1046, 1094, 1159, 1185, 1218, 1223, 1243, 1254, 1285, 1288, 1295, 1340, 1457, 1460, 1461, 1464, 1470, 1472, 1478, 1479, 1490, 1502, 1508, 1725, 3000, 3022, 3027, 3030, 3054, 3058, 3105, 3106, 3110, 3111, 3112, 3119, 3128, 3130, 3169, 3200
Zero-point energy: 139.6 kcal/mol
Entropy at 298.15 K (vibrations below 60 cm^-1 counted as 60): 537.9 J/(mol K)
Rotational constants (GHz): 0.901, 0.365, 0.293

27
CO/C(CBr)=N/C[Si](C)(C)C C7H16BrNOSi
C 2.80 1.53 0.81
H -0.94 -1.87 -2.79
H -3.19 -0.68 0.60
C -3.16 -1.73 0.30
H 0.15 1.57 2.76
H 1.11 -1.08 1.57
H -0.49 1.39 -1.48
C 0.52 1.70 -1.23
H -2.78 -2.32 1.13
H -0.01 3.00 1.73
C -1.03 -1.57 -0.68
H 3.45 1.07 0.07
Si 1.00 1.12 0.48
H -4.15 -2.07 -0.00
C 0.79 -0.76 0.57
H 3.11 1.17 1.79
H 0.52 -1.11 -2.09
C -0.27 -1.83 -1.94
H 2.96 2.61 0.78
H 1.46 -1.26 -0.14
Br 0.60 -3.58 -1.85
N -0.61 -1.11 0.42
H 0.55 2.79 -1.28
H -1.14 1.65 1.57
C -0.10 1.91 1.75
O -2.33 -1.90 -0.85
H 1.20 1.32 -1.99